Computed electron affinities of radicals (gas phase, 298.15 K, ±0.02 eV):

radical	anion	electron affinity (eV)
[CH2]C(=O)Oc1nc(N(C)C)c[nH]1	[CH2-]C(=O)Oc1nc(N(C)C)c[nH]1	2.517
CC(=O)OC1=NC(N(C)C)=C[N]1	CC(=O)Oc1nc(N(C)C)c[n-]1	2.288
[CH2]C(=O)OC(C)Cc1ccc(C(F)(F)F)cc1	[CH2-]C(=O)OC(C)Cc1ccc(C(F)(F)F)cc1	2.139
CC(C)(C)CC(C)(C)[NH]	CC(C)(C)CC(C)(C)[NH-]	0.973